Heats of reaction (calculated, isolated molecules, 298.15 K, from a machine-learned potential, ±0.7 kcal/mol)

reaction                                                               heat of reaction (kcal/mol)  Gibbs energy of reaction (kcal/mol)
CC(O)(C#N)C1CCCC(O)O1 = CC(=O)C1CCCC(O)O1 + C#N                        12.6                         0.8
CC(=O)C1(Cl)CCCC(O)O1 + Cl = CC(=O)C1CCCC(O)O1 + ClCl                  32.7                         32.0
CC(O)C1CCCC(O)O1 = CC(=O)C1CCCC(O)O1 + [H][H]                          16.3                         7.1
CC(O)(O)C1CCCC(O)O1 = CC(=O)C1CCCC(O)O1 + O                            7.5                          -4.7
CN=C(C)C1CCCC(O)O1 + O = CC(=O)C1CCCC(O)O1 + CN                        0.6                          -0.2
CC(=O)C1CCC(Cl)C(O)O1 + Cl = CC(=O)C1CCCC(O)O1 + ClCl                  29.9                         29.1
CC(=O)C1CCC=CO1 + O = CC(=O)C1CCCC(O)O1                                -14.1                        -2.6
COC(C)(O)C1CCCC(O)O1 = CC(=O)C1CCCC(O)O1 + CO                          9.4                          -4.0
CC(O)C1CCCC(S(C)(=O)=O)O1 = CC(=O)C1CCCC(S(C)(=O)=O)O1 + [H][H]        17.1                         7.6
CC(=O)C1CCCC(S(=O)(=O)CCl)O1 + Cl = CC(=O)C1CCCC(S(C)(=O)=O)O1 + ClCl  21.0                         20.1
CC(O)(O)C1CCCC(S(C)(=O)=O)O1 = CC(=O)C1CCCC(S(C)(=O)=O)O1 + O          6.3                          -5.9
CC + CS(=O)(=O)C1CCCC(C=O)O1 = CC(=O)C1CCCC(S(C)(=O)=O)O1 + C          -10.2                        -9.4
CC(=O)C1OC(S(C)(=O)=O)CCC1Cl + Cl = CC(=O)C1CCCC(S(C)(=O)=O)O1 + ClCl  27.4                         26.8
CC(O)(C#N)C1CCCC(S(C)(=O)=O)O1 = CC(=O)C1CCCC(S(C)(=O)=O)O1 + C#N      13.7                         1.6
CC(=NO)C1CCCC(S(C)(=O)=O)O1 + O = CC(=O)C1CCCC(S(C)(=O)=O)O1 + NO      11.8                         10.2
CN=C(C)C1CCCC(S(C)(=O)=O)O1 + O = CC(=O)C1CCCC(S(C)(=O)=O)O1 + CN      1.1                          -0.1
CC1CCCCO1 + CC=O = CC(=O)C1CCCCO1 + C                                  -7.3                         -5.3
COC(C)(O)C1CCCCO1 = CC(=O)C1CCCCO1 + CO                                10.1                         -3.5
CC(=NO)C1CCCCO1 + O = CC(=O)C1CCCCO1 + NO                              10.9                         9.6
CC(=O)C1CCCC(Cl)O1 + Cl = CC(=O)C1CCCCO1 + ClCl                        33.8                         33.1
CC(=O)C1CCC(Cl)CO1 + Cl = CC(=O)C1CCCCO1 + ClCl                        30.3                         29.6
CC(O)C1CCCCO1 = CC(=O)C1CCCCO1 + [H][H]                                17.0                         7.7
CC + O=CC1CCCCO1 = CC(=O)C1CCCCO1 + C                                  -10.4                        -9.3
CN=C(C)C1CCCCO1 + O = CC(=O)C1CCCCO1 + CN                              0.4                          -0.5